Molecules relaxed and distorted: calculated positions (Å); atoms in the order of the SMILES, hydrogens last

## NCO/C=C/O

106.1 kcal/mol higher:
atom	x (Å)	y (Å)	z (Å)
N1	-2.051	0.343	-0.154
C2	-1.176	0.128	1.030
O3	0.179	0.409	1.156
C4	0.927	-0.258	0.036
C5	1.537	0.126	-0.789
O6	2.380	-0.349	-1.618
H7	-1.626	0.035	-0.964
H8	-2.024	1.369	-0.280
H9	-1.701	0.544	2.027
H10	-1.257	-0.964	1.235
H11	0.847	-1.415	0.440
H12	1.539	1.381	-0.976
H13	2.327	-1.291	-1.455

Relaxed:
atom	x (Å)	y (Å)	z (Å)
N1	-2.007	0.408	-0.022
C2	-1.228	0.067	1.123
O3	0.156	0.445	1.067
C4	0.870	-0.312	0.176
C5	1.560	0.258	-0.811
O6	2.380	-0.396	-1.685
H7	-1.666	-0.059	-0.850
H8	-1.982	1.404	-0.192
H9	-1.615	0.586	1.994
H10	-1.288	-1.011	1.284
H11	0.876	-1.386	0.347
H12	1.540	1.323	-0.976
H13	2.404	-1.328	-1.457

## COC[C@@](N)(O)C(C)=O

6.0 kcal/mol higher:
atom	x (Å)	y (Å)	z (Å)
C1	-2.155	1.585	-0.970
O2	-0.871	1.794	-0.399
C3	0.142	0.818	-0.666
C4	-0.077	-0.422	0.271
N5	-0.075	0.070	1.620
O6	-1.250	-1.146	-0.042
C7	1.127	-1.356	0.054
C8	2.462	-0.953	0.601
O9	0.955	-2.393	-0.553
H10	-2.694	2.521	-0.856
H11	-2.066	1.345	-2.031
H12	-2.693	0.780	-0.473
H13	-0.040	0.423	-1.705
H14	1.043	1.238	-0.549
H15	-0.678	0.882	1.670
H16	-0.449	-0.636	2.239
H17	-0.945	-1.958	-0.474
H18	2.446	-1.080	1.683
H19	3.235	-1.576	0.164
H20	2.663	0.100	0.421

Relaxed:
atom	x (Å)	y (Å)	z (Å)
C1	-2.155	1.585	-0.970
O2	-0.871	1.794	-0.399
C3	0.063	0.781	-0.677
C4	-0.077	-0.422	0.271
N5	-0.075	0.070	1.620
O6	-1.250	-1.146	-0.042
C7	1.127	-1.356	0.054
C8	2.462	-0.953	0.601
O9	0.955	-2.393	-0.553
H10	-2.694	2.521	-0.856
H11	-2.066	1.345	-2.031
H12	-2.693	0.780	-0.473
H13	-0.040	0.423	-1.705
H14	1.043	1.238	-0.549
H15	-0.678	0.882	1.670
H16	-0.449	-0.636	2.239
H17	-0.945	-1.958	-0.474
H18	2.446	-1.080	1.683
H19	3.235	-1.576	0.164
H20	2.663	0.100	0.421

## CC(=O)N/C=C(\CCO)C1CC1

Relaxed:
atom	x (Å)	y (Å)	z (Å)
C1	-2.693	0.517	2.943
C2	-1.222	0.361	2.648
O3	-0.363	0.579	3.482
N4	-0.929	-0.025	1.368
C5	0.382	-0.043	0.891
C6	0.740	-0.584	-0.281
C7	-0.223	-1.349	-1.152
C8	-1.044	-0.492	-2.099
O9	-2.007	0.216	-1.317
C10	2.130	-0.477	-0.787
C11	2.513	0.646	-1.727
C12	3.075	0.593	-0.334
H13	-2.887	0.156	3.949
H14	-3.321	-0.015	2.231
H15	-2.943	1.577	2.909
H16	-1.672	-0.067	0.688
H17	1.094	0.418	1.559
H18	0.343	-2.062	-1.754
H19	-0.918	-1.930	-0.539
H20	-0.399	0.207	-2.633
H21	-1.554	-1.127	-2.827
H22	-2.453	0.856	-1.873
H23	2.591	-1.430	-1.024
H24	3.167	0.422	-2.557
H25	1.763	1.399	-1.919
H26	2.717	1.326	0.371
H27	4.113	0.323	-0.217

85.8 kcal/mol higher:
atom	x (Å)	y (Å)	z (Å)
C1	-2.763	0.458	2.917
C2	-1.298	0.413	2.667
O3	-0.374	0.571	3.601
N4	-0.928	-0.013	1.366
C5	0.329	-0.020	0.859
C6	0.785	-0.687	-0.311
C7	-0.272	-1.280	-1.118
C8	-1.064	-0.608	-2.039
O9	-1.915	0.259	-1.186
C10	1.997	-0.532	-0.793
C11	2.562	0.633	-1.747
C12	2.987	0.561	-0.347
H13	-3.035	0.161	4.002
H14	-3.423	-0.019	2.193
H15	-2.945	1.570	2.961
H16	-1.680	-0.157	0.853
H17	1.020	0.283	1.611
H18	0.358	-2.114	-1.818
H19	-0.945	-1.916	-0.509
H20	-0.439	0.271	-2.650
H21	-1.583	-1.127	-2.807
H22	-2.472	0.803	-1.855
H23	2.551	-1.384	-0.954
H24	3.251	0.502	-2.490
H25	1.728	1.376	-1.956
H26	2.789	1.331	0.390
H27	4.006	0.345	-0.127

## C=CCO[C@@H](C=C)OC(F)(F)F

28.8 kcal/mol higher:
atom	x (Å)	y (Å)	z (Å)
C1	0.496	-2.563	-1.212
C2	-0.646	-2.163	-0.656
C3	-0.744	-1.648	0.742
O4	-1.281	-0.318	0.772
C5	-0.408	0.648	0.334
C6	-1.160	1.915	0.124
C7	-1.077	2.609	-1.007
O8	0.323	0.833	1.475
C9	1.849	0.945	1.008
F10	2.599	1.200	2.066
F11	2.302	-0.192	0.450
F12	2.054	1.909	0.104
H13	1.428	-2.523	-0.665
H14	0.528	-2.945	-2.222
H15	-1.571	-2.197	-1.219
H16	0.228	-1.670	1.238
H17	-1.446	-2.237	1.328
H18	0.131	0.339	-0.567
H19	-1.780	2.232	0.951
H20	-1.630	3.527	-1.145
H21	-0.447	2.279	-1.822

Relaxed:
atom	x (Å)	y (Å)	z (Å)
C1	0.496	-2.563	-1.212
C2	-0.646	-2.163	-0.656
C3	-0.744	-1.648	0.742
O4	-1.281	-0.318	0.772
C5	-0.408	0.648	0.334
C6	-1.160	1.915	0.124
C7	-1.077	2.609	-1.007
O8	0.577	0.852	1.397
C9	1.849	0.945	1.008
F10	2.599	1.200	2.066
F11	2.302	-0.192	0.450
F12	2.054	1.909	0.104
H13	1.428	-2.523	-0.665
H14	0.528	-2.945	-2.222
H15	-1.571	-2.197	-1.219
H16	0.228	-1.670	1.238
H17	-1.446	-2.237	1.328
H18	0.131	0.339	-0.567
H19	-1.780	2.232	0.951
H20	-1.630	3.527	-1.145
H21	-0.447	2.279	-1.822

## CC(=O)[C@@H]1C[C@H]1[SiH3]

160.4 kcal/mol higher:
atom	x (Å)	y (Å)	z (Å)
C1	-0.679	0.119	-2.714
C2	0.284	0.188	-1.547
O3	1.646	-0.244	-1.786
C4	0.010	0.307	-0.154
C5	0.760	1.004	1.072
C6	0.551	-0.584	1.063
Si7	-0.678	-0.681	2.456
H8	-0.265	-0.241	-3.594
H9	-0.824	1.093	-2.630
H10	-1.387	-0.507	-2.405
H11	-1.118	0.732	-0.147
H12	0.408	1.779	1.345
H13	1.786	1.294	0.301
H14	1.488	-0.974	0.642
H15	-1.483	0.251	2.603
H16	0.217	-1.043	3.650
H17	-1.145	-2.079	2.164

Relaxed:
atom	x (Å)	y (Å)	z (Å)
C1	-0.578	0.118	-2.660
C2	0.424	0.039	-1.540
O3	1.586	-0.252	-1.730
C4	-0.087	0.347	-0.175
C5	0.855	1.072	0.751
C6	0.580	-0.382	0.984
Si7	-0.464	-0.913	2.416
H8	-0.104	-0.128	-3.605
H9	-0.999	1.124	-2.703
H10	-1.404	-0.567	-2.465
H11	-1.141	0.573	-0.095
H12	0.419	1.798	1.423
H13	1.817	1.325	0.331
H14	1.377	-1.036	0.651
H15	-1.502	0.121	2.619
H16	0.341	-1.032	3.648
H17	-1.120	-2.208	2.150

## C#Cc1ccc(S)cc1

Relaxed:
atom	x (Å)	y (Å)	z (Å)
C1	1.815	-2.084	-2.426
C2	1.242	-1.394	-1.617
C3	0.563	-0.576	-0.661
C4	1.268	0.042	0.376
C5	0.609	0.832	1.303
C6	-0.771	1.018	1.215
S7	-1.539	2.034	2.431
C8	-1.481	0.405	0.183
C9	-0.819	-0.385	-0.744
H10	2.318	-2.691	-3.135
H11	2.337	-0.100	0.448
H12	1.167	1.304	2.101
H13	-2.786	1.909	1.965
H14	-2.551	0.543	0.103
H15	-1.373	-0.860	-1.541

97.1 kcal/mol higher:
atom	x (Å)	y (Å)	z (Å)
C1	1.799	-2.163	-2.385
C2	1.207	-1.356	-1.772
C3	0.637	-0.498	-0.652
C4	1.424	0.057	0.342
C5	0.574	0.836	1.242
C6	-0.793	1.010	1.148
S7	-1.428	1.980	2.376
C8	-1.600	0.463	0.264
C9	-0.861	-0.313	-0.727
H10	2.294	-2.663	-3.079
H11	2.238	-0.133	0.364
H12	1.118	1.443	2.047
H13	-2.722	1.910	2.113
H14	-2.504	0.602	0.093
H15	-1.374	-0.914	-1.648